**Conformers (computed, isolated molecules, atoms numbered as in the SMILES, hydrogens last, ±0.4 kJ/mol)**

COCC/N=C/Cl

conformer,shape,energy above the lowest (kJ/mol)
1,C1-O2-C3-C4 -173°; O2-C3-C4-N5 70°; C3-C4-N5-C6 -103°,0.00
2,C1-O2-C3-C4 105°; O2-C3-C4-N5 -65°; C3-C4-N5-C6 110°,4.56
3,C1-O2-C3-C4 82°; O2-C3-C4-N5 67°; C3-C4-N5-C6 -105°,7.16
4,C1-O2-C3-C4 -78°; O2-C3-C4-N5 179°; C3-C4-N5-C6 121°,9.00
5,C1-O2-C3-C4 -180°; O2-C3-C4-N5 -180°; C3-C4-N5-C6 178°,9.72

COCC/N=C/OC(F)(F)F

conformer,shape,energy above the lowest (kJ/mol)
1,C1-O2-C3-C4 -174°; O2-C3-C4-N5 70°; C3-C4-N5-C6 -102°; N5-C6-O7-C8 -2°; C6-O7-C8-F9 -179°,0.00
2,C1-O2-C3-C4 174°; O2-C3-C4-N5 -70°; C3-C4-N5-C6 97°; N5-C6-O7-C8 -178°; C6-O7-C8-F9 -60°,2.64
3,C1-O2-C3-C4 -82°; O2-C3-C4-N5 -67°; C3-C4-N5-C6 100°; N5-C6-O7-C8 0°; C6-O7-C8-F9 -61°,7.72
4,C1-O2-C3-C4 81°; O2-C3-C4-N5 67°; C3-C4-N5-C6 -98°; N5-C6-O7-C8 179°; C6-O7-C8-F9 -180°,10.00
5,C1-O2-C3-C4 180°; O2-C3-C4-N5 -180°; C3-C4-N5-C6 -179°; N5-C6-O7-C8 0°; C6-O7-C8-F9 180°,10.82

COCC/N=C\OC(F)(F)F

conformer,shape,energy above the lowest (kJ/mol)
1,C1-O2-C3-C4 177°; O2-C3-C4-N5 -68°; C3-C4-N5-C6 106°; N5-C6-O7-C8 -179°; C6-O7-C8-F9 179°,0.00
2,C1-O2-C3-C4 176°; O2-C3-C4-N5 -68°; C3-C4-N5-C6 103°; N5-C6-O7-C8 -175°; C6-O7-C8-F9 -60°,0.05
3,C1-O2-C3-C4 179°; O2-C3-C4-N5 180°; C3-C4-N5-C6 173°; N5-C6-O7-C8 -178°; C6-O7-C8-F9 60°,1.03
4,C1-O2-C3-C4 -80°; O2-C3-C4-N5 -65°; C3-C4-N5-C6 97°; N5-C6-O7-C8 -177°; C6-O7-C8-F9 60°,1.47

COCC/N=C/[SiH3]

conformer,shape,energy above the lowest (kJ/mol)
1,C1-O2-C3-C4 176°; O2-C3-C4-N5 -68°; C3-C4-N5-C6 113°,0.00
2,C1-O2-C3-C4 177°; O2-C3-C4-N5 -70°; C3-C4-N5-C6 109°,0.09
3,C1-O2-C3-C4 179°; O2-C3-C4-N5 175°; C3-C4-N5-C6 125°,3.00
4,C1-O2-C3-C4 -76°; O2-C3-C4-N5 -65°; C3-C4-N5-C6 111°,5.70
5,C1-O2-C3-C4 180°; O2-C3-C4-N5 179°; C3-C4-N5-C6 180°,10.97